Proton affinities (computed, gas phase, 298.15 K, ±0.5 kcal/mol)

FC(F)(F)c1conn1

{"ion_formed": "FC(F)(F)c1con[nH+]1", "atom": "N", "proton_affinity_kcal_per_mol": 178.7}
{"ion_formed": "FC(F)(F)c1co[nH+]n1", "atom": "N", "proton_affinity_kcal_per_mol": 172.8}

FC(F)(F)c1csnn1

{"ion_formed": "FC(F)(F)c1csn[nH+]1", "atom": "N", "proton_affinity_kcal_per_mol": 195.7}
{"ion_formed": "FC(F)(F)c1cs[nH+]n1", "atom": "N", "proton_affinity_kcal_per_mol": 190.5}

FC(F)(F)c1ncns1

{"ion_formed": "FC(F)(F)c1[nH+]cns1", "atom": "N", "proton_affinity_kcal_per_mol": 195.2}
{"ion_formed": "FC(F)(F)c1nc[nH+]s1", "atom": "N", "proton_affinity_kcal_per_mol": 189.9}